Geometry (computed, gas phase, Å, at the energy minimum)

O/N=C/[C@@H]1CCCCSC1, C7H13NOS

23
C7H13NOS
C 0.377 -0.897 2.238
H -1.451 -0.538 -2.036
H 1.626 -1.073 -0.949
C -0.767 0.084 2.443
C -0.696 1.322 -0.006
H -0.388 1.058 2.760
N -0.170 0.444 -3.307
H -0.090 1.921 0.674
C -0.563 0.082 -2.153
C 0.827 -0.736 -0.288
O -1.025 -0.062 -4.302
H 0.915 -0.970 3.187
H -1.299 2.016 -0.591
H -0.627 0.275 -5.107
H 2.239 -1.196 1.255
H 1.742 0.476 1.266
H 1.001 1.169 -1.280
C 0.203 0.504 -0.941
C 1.372 -0.545 1.131
S -1.842 0.366 1.015
H 0.083 -1.537 -0.272
H -0.036 -1.887 2.033
H -1.430 -0.277 3.228

Rotational constants (GHz): 2.162, 0.632, 0.536

O/N=C\[C@@H]1CCCN1, C5H10N2O

18
C5H10N2O
H 0.259 -0.831 -2.296
H -0.167 -1.663 0.797
H 0.919 -0.475 1.496
N -1.713 1.309 1.890
H -0.232 2.308 1.015
H 1.787 0.064 -2.392
N 0.383 0.908 -1.066
C 0.442 -0.792 0.571
C 0.990 -0.248 -1.720
O -2.376 0.069 1.815
C -0.799 1.386 1.004
H -1.369 -0.105 -0.386
H -0.174 1.455 -1.710
C 1.487 -1.063 -0.531
H 1.582 -2.121 -0.767
H 2.464 -0.696 -0.222
C -0.444 0.340 -0.001
H -3.039 0.154 2.503

Rotational constants (GHz): 4.815, 1.256, 1.113